Calculated tautomers (gas phase, 298.15 K, ±0.4 kcal/mol)

| tautomer A | tautomer B | ΔH (A to B) (kcal/mol) | ΔG (A to B) (kcal/mol) |
| --- | --- | --- | --- |
| Cc1cc(C(N)=O)no1 | Cc1cc(C(=N)O)no1 | 13.5 | 14.0 |
| Fc1cc(S)no1 | Fc1cc(=S)[nH]o1 | 9.1 | 9.5 |